Relaxed molecules: computed positions (bohr); atoms in the order of the SMILES, hydrogens last

{"atoms": ["C", "C", "C", "C", "C", "O", "C", "C", "C", "C", "C", "C", "C", "H", "H", "H", "H", "H", "H", "H", "H", "H", "H", "H", "H"],
 "positions": [[-7.673, -1.188, -4.634], [-6.249, 0.261, -3.598], [-4.483, 1.992, -2.356], [-2.11, 0.786, -1.332], [-0.89, -1.22, -2.273], [-1.612, -2.59, -4.326], [1.521, -2.287, -1.216], [2.577, -0.888, 1.012], [1.802, -1.484, 3.459], [2.739, -0.157, 5.526], [4.469, 1.787, 5.168], [5.257, 2.394, 2.735], [4.313, 1.064, 0.675], [-8.951, -2.454, -5.522], [-4.003, 3.498, -3.688], [-5.486, 2.9, -0.804], [-1.283, 1.687, 0.299], [-3.307, -2.124, -4.81], [2.899, -2.327, -2.753], [1.156, -4.257, -0.718], [0.453, -2.994, 3.743], [2.123, -0.645, 7.412], [5.204, 2.817, 6.771], [6.609, 3.898, 2.442], [4.928, 1.54, -1.217]]}

SMILES: C#CC/C=C(\O)Cc1ccccc1

{"atoms": ["C", "C", "O", "O", "C", "C", "C", "C", "C", "C", "C", "C", "C", "C", "H", "H", "H", "H", "H", "H", "H", "H", "H", "H", "H", "H", "H", "H"],
 "positions": [[5.423, -0.253, -2.784], [4.171, 2.071, -1.768], [4.87, 3.291, 0.018], [2.08, 2.637, -3.125], [0.62, 4.632, -2.133], [-2.065, 4.626, -2.957], [-1.405, 3.941, -0.265], [-1.594, 1.287, 0.655], [0.003, 0.475, 2.595], [-0.114, -1.991, 3.484], [-1.826, -3.724, 2.472], [-1.974, -6.375, 3.478], [-3.419, -2.905, 0.545], [-3.308, -0.435, -0.351], [7.256, -0.482, -1.902], [5.605, -0.135, -4.825], [4.232, -1.876, -2.346], [1.651, 6.375, -1.891], [-2.603, 3.098, -4.196], [-2.972, 6.416, -3.321], [-1.769, 5.376, 1.147], [1.369, 1.78, 3.377], [1.155, -2.584, 4.975], [-3.099, -6.444, 5.203], [-2.845, -7.641, 2.11], [-0.103, -7.102, 3.928], [-4.762, -4.213, -0.273], [-4.572, 0.153, -1.845]]}

SMILES: CC(=O)O[C@H]1C[C@H]1c1ccc(C)cc1